## Reaction energies, computed (gas phase, 298.15 K, machine-learned potential, ±0.04 eV)

{"reaction": "SC1Cc2n[nH]nc21 + chlorine, ClCl -> SC1c2n[nH]nc2C1Cl + hydrogen chloride, Cl", "delta_h_ev": -1.193, "gibbs_energy_of_reaction_ev": -1.178, "log10_k": 19.9}
{"reaction": "SC1Cc2n[nH]nc21 + chlorine, ClCl -> SC1(Cl)Cc2n[nH]nc21 + hydrogen chloride, Cl", "delta_h_ev": -1.168, "gibbs_energy_of_reaction_ev": -1.143, "log10_k": 19.3}
{"reaction": "SC1SCCCC1C=Nc1ncc[nH]1 + chlorine, ClCl -> SC1SCCCC1(Cl)C=Nc1ncc[nH]1 + hydrogen chloride, Cl", "delta_h_ev": -1.238, "gibbs_energy_of_reaction_ev": -1.207, "log10_k": 20.4}
{"reaction": "SC1SCCCC1C=Nc1ncc[nH]1 + hydrogen peroxide, OO -> O=S1CCCC(C=Nc2ncc[nH]2)C1S + water, O", "delta_h_ev": -2.209, "gibbs_energy_of_reaction_ev": -2.153, "log10_k": 36.4}
{"reaction": "SC1SCCCC1C=Nc1ncc[nH]1 + chlorine, ClCl -> SC1SCCCC1C=Nc1nc(Cl)c[nH]1 + hydrogen chloride, Cl", "delta_h_ev": -1.173, "gibbs_energy_of_reaction_ev": -1.160, "log10_k": 19.6}
{"reaction": "SC1SCCCC1C=Nc1ncc[nH]1 + methane, C -> C=Nc1ncc[nH]1 + CC1CCCSC1S", "delta_h_ev": 0.363, "gibbs_energy_of_reaction_ev": 0.256, "log10_k": -4.3}
{"reaction": "SC1SCCCC1C=Nc1ncc[nH]1 + nitric acid, O[N+](=O)[O-] -> O=[N+]([O-])c1c[nH]c(N=CC2CCCSC2S)n1 + water, O", "delta_h_ev": -1.203, "gibbs_energy_of_reaction_ev": -1.150, "log10_k": 19.4}
{"reaction": "SC1SCCCC1C=Nc1ncc[nH]1 + chlorine, ClCl -> SC1SC(Cl)CCC1C=Nc1ncc[nH]1 + hydrogen chloride, Cl", "delta_h_ev": -1.212, "gibbs_energy_of_reaction_ev": -1.182, "log10_k": 20.0}
{"reaction": "SC1SCCCC1C=Nc1ncc[nH]1 + nitric acid, O[N+](=O)[O-] -> O=[N+]([O-])c1cnc(N=CC2CCCSC2S)[nH]1 + water, O", "delta_h_ev": -1.207, "gibbs_energy_of_reaction_ev": -1.152, "log10_k": 19.5}
{"reaction": "SC1SCCCC1C=Nc1ncc[nH]1 + hydrogen, [H][H] -> SC1SCCCC1CNc1ncc[nH]1", "delta_h_ev": -0.941, "gibbs_energy_of_reaction_ev": -0.547, "log10_k": 9.3}